## Bond dissociation enthalpies (computed, gas phase, 298.15 K, from a machine-learned potential, ±2 kJ/mol)

### CS(=O)C1COC(=O)C1

bond	radicals formed	bond dissociation enthalpy (kJ/mol)
C-S	methyl radical, [CH3] + O=[S]C1COC(=O)C1	230.8
C-S	C[S]=O + O=C1C[CH]CO1	216.6
C-H	[CH2]S(=O)C1COC(=O)C1 + hydrogen atom, [H]	423.0
C-H	CS(=O)[C]1COC(=O)C1 + hydrogen atom, [H]	414.7
C-H	CS(=O)C1[CH]OC(=O)C1 + hydrogen atom, [H]	398.1
C-H	CS(=O)C1[CH]C(=O)OC1 + hydrogen atom, [H]	390.3

### CS(=O)C1COC(=O)C1C(C)(C)C

bond	radicals formed	bond dissociation enthalpy (kJ/mol)
C-S	methyl radical, [CH3] + CC(C)(C)C1C(=O)OCC1[S]=O	230.8
C-S	C[S]=O + CC(C)(C)C1[CH]COC1=O	216.6
C-C	CS(=O)C1[CH]C(=O)OC1 + tert-butyl radical, C[C](C)C	334.7
C-C	C[C](C)C1C(=O)OCC1S(C)=O + methyl radical, [CH3]	362.8
C-H	[CH2]S(=O)C1COC(=O)C1C(C)(C)C + hydrogen atom, [H]	424.1
C-H	CS(=O)[C]1COC(=O)C1C(C)(C)C + hydrogen atom, [H]	409.2
C-H	CS(=O)C1[CH]OC(=O)C1C(C)(C)C + hydrogen atom, [H]	396.3
C-H	CS(=O)C1COC(=O)[C]1C(C)(C)C + hydrogen atom, [H]	372.5
C-H	[CH2]C(C)(C)C1C(=O)OCC1S(C)=O + hydrogen atom, [H]	428.2

### CS(=O)C1COC(=O)C1C(F)F

bond	radicals formed	bond dissociation enthalpy (kJ/mol)
C-S	methyl radical, [CH3] + O=[S]C1COC(=O)C1C(F)F	230.2
C-S	C[S]=O + O=C1OC[CH]C1C(F)F	217.7
C-C	CS(=O)C1[CH]C(=O)OC1 + F[CH]F	362.2
C-F	CS(=O)C1COC(=O)C1[CH]F + fluorine atom, [F]	505.1
C-H	[CH2]S(=O)C1COC(=O)C1C(F)F + hydrogen atom, [H]	425.8
C-H	CS(=O)[C]1COC(=O)C1C(F)F + hydrogen atom, [H]	410.8
C-H	CS(=O)C1[CH]OC(=O)C1C(F)F + hydrogen atom, [H]	407.3
C-H	CS(=O)C1COC(=O)[C]1C(F)F + hydrogen atom, [H]	395.5
C-H	CS(=O)C1COC(=O)C1[C](F)F + hydrogen atom, [H]	434.9

### CS(=O)C1COC(=O)C1Cl

bond	radicals formed	bond dissociation enthalpy (kJ/mol)
C-S	methyl radical, [CH3] + O=[S]C1COC(=O)C1Cl	232.1
C-S	C[S]=O + O=C1OC[CH]C1Cl	212.2
C-Cl	CS(=O)C1[CH]C(=O)OC1 + chlorine atom, [Cl]	305.0
C-H	[CH2]S(=O)C1COC(=O)C1Cl + hydrogen atom, [H]	425.2
C-H	CS(=O)[C]1COC(=O)C1Cl + hydrogen atom, [H]	411.2
C-H	CS(=O)C1[CH]OC(=O)C1Cl + hydrogen atom, [H]	404.7
C-H	CS(=O)C1COC(=O)[C]1Cl + hydrogen atom, [H]	375.9

### CSC1C(=O)OCC1Br

bond	radicals formed	bond dissociation enthalpy (kJ/mol)
C-S	methyl radical, [CH3] + O=C1OCC(Br)C1[S]	318.8
C-S	C[S] + O=C1[CH]C(Br)CO1	279.4
C-Br	CSC1[CH]COC1=O + bromine atom, [Br]	282.7
C-H	[CH2]SC1C(=O)OCC1Br + hydrogen atom, [H]	400.1
C-H	CS[C]1C(=O)OCC1Br + hydrogen atom, [H]	346.9
C-H	CSC1C(=O)O[CH]C1Br + hydrogen atom, [H]	401.5
C-H	CSC1[C](Br)COC1=O + hydrogen atom, [H]	406.9

### CSC1C(=O)OCC1C1CO1

bond	radicals formed	bond dissociation enthalpy (kJ/mol)
C-S	methyl radical, [CH3] + O=C1OCC(C2CO2)C1[S]	322.3
C-S	C[S] + O=C1[CH]C(C2CO2)CO1	288.3
C-C	CSC1[CH]COC1=O + [CH]1CO1	396.7
C-H	[CH2]SC1C(=O)OCC1C1CO1 + hydrogen atom, [H]	404.7
C-H	CS[C]1C(=O)OCC1C1CO1 + hydrogen atom, [H]	355.6
C-H	CSC1C(=O)O[CH]C1C1CO1 + hydrogen atom, [H]	413.5
C-H	CSC1[C](C2CO2)COC1=O + hydrogen atom, [H]	400.2
C-H	CSC1C(=O)OCC1[C]1CO1 + hydrogen atom, [H]	432.4
C-H	CSC1C(=O)OCC1C1[CH]O1 + hydrogen atom, [H]	440.0

### CSC1C(=O)OCC1[N+](=O)[O-]

bond	radicals formed	bond dissociation enthalpy (kJ/mol)
C-S	methyl radical, [CH3] + O=C1OCC([N+](=O)[O-])C1[S]	321.8
C-S	C[S] + O=C1[CH]C([N+](=O)[O-])CO1	290.0
C-H	[CH2]SC1C(=O)OCC1[N+](=O)[O-] + hydrogen atom, [H]	401.5
C-H	CS[C]1C(=O)OCC1[N+](=O)[O-] + hydrogen atom, [H]	350.9
C-H	CSC1C(=O)O[CH]C1[N+](=O)[O-] + hydrogen atom, [H]	405.0
C-H	CSC1[C]([N+](=O)[O-])COC1=O + hydrogen atom, [H]	403.1
C-N	CSC1[CH]COC1=O + O=[N+][O-]	236.2

### CSC1C(=O)OCC1c1ccco1

bond	radicals formed	bond dissociation enthalpy (kJ/mol)
C-S	methyl radical, [CH3] + O=C1OCC(c2ccco2)C1[S]	316.8
C-S	C[S] + O=C1[CH]C(c2ccco2)CO1	285.8
C-C	CSC1[CH]COC1=O + [c]1ccco1	458.5
C-H	[CH2]SC1C(=O)OCC1c1ccco1 + hydrogen atom, [H]	396.6
C-H	CS[C]1C(=O)OCC1c1ccco1 + hydrogen atom, [H]	354.0
C-H	CSC1C(=O)O[CH]C1c1ccco1 + hydrogen atom, [H]	409.3
C-H	CSC1[C](c2ccco2)COC1=O + hydrogen atom, [H]	344.5
C-H	CSC1C(=O)OCC1c1[c]cco1 + hydrogen atom, [H]	502.0
C-H	CSC1C(=O)OCC1c1c[c]co1 + hydrogen atom, [H]	502.5
C-H	CSC1C(=O)OCC1c1cc[c]o1 + hydrogen atom, [H]	502.5